Interaction energies (computed, isolated molecules, molecules kept rigid in the shapes that they have in contact, zero with the same shapes far apart, ±0.1 kcal/mol)

**CC[C@@H]1CN1 and methanethiol (CS), N···S**

{"distance_angstrom": 3.11, "energy_kcal_per_mol": -2.4}
{"distance_angstrom": 3.31, "energy_kcal_per_mol": -4.6}
{"distance_angstrom": 3.51, "energy_kcal_per_mol": -5.1}
{"distance_angstrom": 3.71, "energy_kcal_per_mol": -4.8}
{"distance_angstrom": 3.91, "energy_kcal_per_mol": -4.2}
{"distance_angstrom": 4.21, "energy_kcal_per_mol": -3.2}
{"distance_angstrom": 4.51, "energy_kcal_per_mol": -2.4}
{"distance_angstrom": 5.01, "energy_kcal_per_mol": -1.4}
{"distance_angstrom": 5.51, "energy_kcal_per_mol": -0.9}
{"distance_angstrom": 6.51, "energy_kcal_per_mol": -0.4}
{"distance_angstrom": 7.51, "energy_kcal_per_mol": -0.2}
{"distance_angstrom": 9.51, "energy_kcal_per_mol": -0.1}

**CSC(=O)C=O and methyl formate (COC=O), O···C**

{"distance_angstrom": 2.74, "energy_kcal_per_mol": -2.4}
{"distance_angstrom": 2.94, "energy_kcal_per_mol": -4.5}
{"distance_angstrom": 3.14, "energy_kcal_per_mol": -5.0}
{"distance_angstrom": 3.34, "energy_kcal_per_mol": -4.7}
{"distance_angstrom": 3.54, "energy_kcal_per_mol": -4.2}
{"distance_angstrom": 3.84, "energy_kcal_per_mol": -3.3}
{"distance_angstrom": 4.14, "energy_kcal_per_mol": -2.5}
{"distance_angstrom": 4.64, "energy_kcal_per_mol": -1.6}
{"distance_angstrom": 5.14, "energy_kcal_per_mol": -1.1}
{"distance_angstrom": 6.14, "energy_kcal_per_mol": -0.5}
{"distance_angstrom": 7.14, "energy_kcal_per_mol": -0.3}
{"distance_angstrom": 9.14, "energy_kcal_per_mol": -0.1}

**CO[SiH2]C(C)=O and ethylene (C=C), Si···C**

{"distance_angstrom": 3.62, "energy_kcal_per_mol": -1.3}
{"distance_angstrom": 3.82, "energy_kcal_per_mol": -2.3}
{"distance_angstrom": 4.02, "energy_kcal_per_mol": -2.6}
{"distance_angstrom": 4.22, "energy_kcal_per_mol": -2.4}
{"distance_angstrom": 4.42, "energy_kcal_per_mol": -2.1}
{"distance_angstrom": 4.72, "energy_kcal_per_mol": -1.6}
{"distance_angstrom": 5.02, "energy_kcal_per_mol": -1.2}
{"distance_angstrom": 5.52, "energy_kcal_per_mol": -0.7}
{"distance_angstrom": 6.02, "energy_kcal_per_mol": -0.4}
{"distance_angstrom": 7.02, "energy_kcal_per_mol": -0.2}
{"distance_angstrom": 8.02, "energy_kcal_per_mol": -0.1}
{"distance_angstrom": 10.02, "energy_kcal_per_mol": 0.0}

**CBC#CC and furan (c1ccoc1), C···C**

{"distance_angstrom": 3.07, "energy_kcal_per_mol": -1.8}
{"distance_angstrom": 3.27, "energy_kcal_per_mol": -2.8}
{"distance_angstrom": 3.47, "energy_kcal_per_mol": -3.1}
{"distance_angstrom": 3.67, "energy_kcal_per_mol": -3.0}
{"distance_angstrom": 3.87, "energy_kcal_per_mol": -2.6}
{"distance_angstrom": 4.17, "energy_kcal_per_mol": -2.1}
{"distance_angstrom": 4.47, "energy_kcal_per_mol": -1.6}
{"distance_angstrom": 4.97, "energy_kcal_per_mol": -1.0}
{"distance_angstrom": 5.47, "energy_kcal_per_mol": -0.6}
{"distance_angstrom": 6.47, "energy_kcal_per_mol": -0.2}
{"distance_angstrom": 7.47, "energy_kcal_per_mol": -0.1}
{"distance_angstrom": 9.47, "energy_kcal_per_mol": 0.0}

**COCCN and hydrogen cyanide (C#N), N···H**

{"distance_angstrom": 1.67, "energy_kcal_per_mol": -3.4}
{"distance_angstrom": 1.87, "energy_kcal_per_mol": -6.3}
{"distance_angstrom": 2.07, "energy_kcal_per_mol": -6.9}
{"distance_angstrom": 2.27, "energy_kcal_per_mol": -6.6}
{"distance_angstrom": 2.47, "energy_kcal_per_mol": -5.8}
{"distance_angstrom": 2.77, "energy_kcal_per_mol": -4.6}
{"distance_angstrom": 3.07, "energy_kcal_per_mol": -3.5}
{"distance_angstrom": 3.57, "energy_kcal_per_mol": -2.2}
{"distance_angstrom": 4.07, "energy_kcal_per_mol": -1.4}
{"distance_angstrom": 5.07, "energy_kcal_per_mol": -0.6}
{"distance_angstrom": 6.07, "energy_kcal_per_mol": -0.3}
{"distance_angstrom": 8.07, "energy_kcal_per_mol": -0.1}

**[SiH3]C/C=C/S and ammonia (N), S···N**

{"distance_angstrom": 3.20, "energy_kcal_per_mol": -2.3}
{"distance_angstrom": 3.40, "energy_kcal_per_mol": -3.7}
{"distance_angstrom": 3.60, "energy_kcal_per_mol": -4.0}
{"distance_angstrom": 3.80, "energy_kcal_per_mol": -3.8}
{"distance_angstrom": 4.00, "energy_kcal_per_mol": -3.4}
{"distance_angstrom": 4.30, "energy_kcal_per_mol": -2.7}
{"distance_angstrom": 4.60, "energy_kcal_per_mol": -2.1}
{"distance_angstrom": 5.10, "energy_kcal_per_mol": -1.4}
{"distance_angstrom": 5.60, "energy_kcal_per_mol": -0.9}
{"distance_angstrom": 6.60, "energy_kcal_per_mol": -0.4}
{"distance_angstrom": 7.60, "energy_kcal_per_mol": -0.2}
{"distance_angstrom": 9.60, "energy_kcal_per_mol": -0.1}